## Calculated enthalpies of isomers (gas phase, 298.15 K)

### C15H21ClN6OS (±0.3 kcal/mol)

isomer: enthalpy above the lowest of these (kcal/mol)
- CC(=O)Nc1cc([C@@H](Cl)S[C@H](CN)C(C)C)cc2nnc(N)nc12: 0.0
- CC(=O)Nc1cc([C@@H](Cl)S[C@@H](CN)C(C)C)cc2nnc(N)nc12: 0.9

### C16H21F3N2 (±0.3 kcal/mol)

- FC(F)(F)NCc1cccc2c1CCC[C@@H]1NCCC[C@@H]21: 0.0
- FC(F)(F)NCc1cccc2c1CCC[C@@H]1NCCC[C@H]21: 1.3

### C5H10O4SSi (±0.5 kcal/mol)

- CS(=O)(=O)[C@@H]1COC(=O)[C@H]1[SiH3]: 0.0
- CS(=O)(=O)C(=O)CCC(=O)[SiH3]: 23.6
- CS(=O)(=O)C(=O)/C=C/[C@@H](O)[SiH3]: 32.9

### C6H9NO3 (±0.2 kcal/mol)

- O=[N+]([O-])/C=C/[C@@H](O)C1CC1: 0.0
- O=[N+]([O-])/C=C\[C@@H](O)C1CC1: 2.9

### C5H6O2 (±0.3 kcal/mol)

- CC(=O)CC=C=O: 0.0
- CC=C=CC(=O)O: 2.3
- C=C=CCC(=O)O: 4.9

### C8H6N4O3 (±0.2 kcal/mol)

- Nc1ccc2onnc2c1/C(C=O)=N\O: 0.0
- Nc1ccc2onnc2c1/C(C=O)=N/O: 0.6

### C8H10ClF3N2O (±0.2 kcal/mol)

- C#C[C@@H]1N[C@@](C)(OC(F)(F)F)N(C)[C@@H]1Cl: 0.0
- C#C[C@@H]1N[C@](C)(OC(F)(F)F)N(C)[C@H]1Cl: 0.9
- C#C[C@@H]1N[C@@](C)(OC(F)(F)F)N(C)[C@H]1Cl: 1.3
- C#C[C@@H]1N[C@](C)(OC(F)(F)F)N(C)[C@@H]1Cl: 3.7

### C4H4N4O2 (±0.2 kcal/mol)

- O=Cc1nncn1/C=N\O: 0.0
- O=Cc1nncn1/C=N/O: 0.1